Isomers (calculated, isolated molecules, 298.15 K)

C7H7NO2 (±1.9 kJ/mol)

isomer	ΔH relative to the lowest isomer listed (kJ/mol)
C#CCN(CC#C)C(=O)O	389.6
CC(=O)c1cc[nH]c(=O)c1	73.5
O=C(O)Nc1ccccc1	0.0
O=c1cc([C@H]2CO2)cc[nH]1	193.6
C#CCN(C#CC)C(=O)O	393.0

C10H9N3OS (±1 kJ/mol)

isomer	ΔH relative to the lowest isomer listed (kJ/mol)
C(=C\c1ccccc1)/CSc1nnno1	0.0
C(=C/c1ccccc1)/CSc1nnno1	8.1

C9H16O5 (±3 kJ/mol)

isomer	ΔH relative to the lowest isomer listed (kJ/mol)
COC(=O)COC(=O)[C@H](O)C(C)(C)C	32.0
CC(=O)O[C@H](O)C(=O)OCC(C)(C)C	0.0
COCC[C@H](C)OC(=O)COC(C)=O	67.2